A distorted molecule: computed positions (Å) and forces (eV/Å, ±0.009); atoms in the order of the SMILES, hydrogens last

## Clc1ccc(-c2cnco2)cc1

Energy above the relaxed shape: 4.397 eV

18
positions, forces
Cl 3.128 2.790 1.634 0.023 0.518 0.024
C 1.873 1.775 0.981 6.690 -0.100 6.754
C 1.811 0.553 1.519 3.427 -2.992 5.747
C 0.950 -0.313 1.039 -2.593 -5.298 1.554
C 0.110 0.022 -0.011 -1.463 -0.868 -1.121
C -0.860 -0.974 -0.431 1.331 9.771 -3.811
C -1.290 -2.091 -0.214 -1.981 -9.635 5.239
N -2.397 -2.407 -0.987 0.595 -7.466 3.872
C -2.500 -1.501 -1.757 -7.021 2.062 -6.825
O -1.840 -0.470 -1.581 5.240 3.866 1.621
C 0.201 1.248 -0.610 1.718 0.747 1.110
C 1.246 2.070 -0.026 -7.271 4.538 -10.272
H 2.520 0.186 2.483 -2.023 1.411 -2.833
H 0.701 -1.399 1.619 1.104 3.113 -1.772
H -0.921 -2.788 0.697 -0.988 1.543 -2.579
H -3.390 -1.460 -2.619 2.607 -0.010 2.314
H -0.429 1.622 -1.414 0.268 -0.325 0.227
H 1.309 3.066 -0.533 0.336 -0.877 0.749